**Bond dissociation enthalpies of OB(O)C(=Cc1cccs1)C1CC1, calculated (isolated molecules, 298.15 K, ±0.6 kcal/mol)**

bond  radicals formed                                  bond dissociation enthalpy (kcal/mol)
C-H   OB(O)C(=Cc1cccs1)[C]1CC1 + hydrogen atom ([H])   89.8
C-H   OB(O)C(=[C]c1cccs1)C1CC1 + hydrogen atom ([H])   99.3
C-C   OB(O)[C]=Cc1cccs1 + [CH]1CC1                     105.5
C-H   OB(O)C(=Cc1cccs1)C1[CH]C1 + hydrogen atom ([H])  109.6
C-B   O[B]O + [C](=Cc1cccs1)C1CC1                      112.1
O-H   [O]B(O)C(=Cc1cccs1)C1CC1 + hydrogen atom ([H])   113.8
C-H   OB(O)C(=Cc1[c]ccs1)C1CC1 + hydrogen atom ([H])   115.1
C-H   OB(O)C(=Cc1c[c]cs1)C1CC1 + hydrogen atom ([H])   115.7
C-H   OB(O)C(=Cc1cc[c]s1)C1CC1 + hydrogen atom ([H])   117.3
C-C   [CH]=C(B(O)O)C1CC1 + [c]1cccs1                   121.8
B-O   hydroxyl radical ([OH]) + O[B]C(=Cc1cccs1)C1CC1  148.7